Calculated proton affinities (gas phase, 298.15 K, from a machine-learned potential, ±2 kJ/mol)

**O=Cc1csc(Br)n1**

ion formed: atom | proton affinity (kJ/mol)
O=Cc1csc(Br)[nH+]1: N | 871
[OH+]=Cc1csc(Br)n1: O | 832

**COc1ccc(C(=CP(C)C)C2CC2)cc1**

COc1ccc(C(=C[PH+](C)C)C2CC2)cc1: P | 1001
C[OH+]c1ccc(C(=CP(C)C)C2CC2)cc1: O | 801

**NC(=O)c1cc([N+](=O)[O-])ccc1C=O**

NC(=[OH+])c1cc([N+](=O)[O-])ccc1C=O: O | 885

**COc1cc(OC)on1**

COc1cc(OC)o[nH+]1: N | 902
COc1cc([OH+]C)no1: O | 741
COc1cc([OH+]C)on1: O | 713

**CSC1CCCC1P(=O)(O)O**

CSC1CCCC1P(O)(O)=[OH+]: O | 906
C[SH+]C1CCCC1P(=O)(O)O: S | 887